## Bond dissociation enthalpies, calculated (gas phase, 298.15 K, machine-learned potential, ±3 kJ/mol)

### CSc1cn[nH]c1NN

{"bond": "C-S", "radicals_formed": "methyl radical ([CH3]) + NNc1[nH]ncc1[S]", "bond_dissociation_enthalpy_kj_per_mol": 249}
{"bond": "C-S", "radicals_formed": "C[S] + NNc1[c]cn[nH]1", "bond_dissociation_enthalpy_kj_per_mol": 404}
{"bond": "C-N", "radicals_formed": "CSc1[c][nH]nc1 + [NH]N", "bond_dissociation_enthalpy_kj_per_mol": 391}
{"bond": "N-N", "radicals_formed": "CSc1cn[nH]c1[NH] + amino radical ([NH2])", "bond_dissociation_enthalpy_kj_per_mol": 202}
{"bond": "C-H", "radicals_formed": "[CH2]Sc1cn[nH]c1NN + hydrogen atom ([H])", "bond_dissociation_enthalpy_kj_per_mol": 398}
{"bond": "C-H", "radicals_formed": "CSc1[c]n[nH]c1NN + hydrogen atom ([H])", "bond_dissociation_enthalpy_kj_per_mol": 490}
{"bond": "N-H", "radicals_formed": "CSC1=C(NN)[N]N=C1 + hydrogen atom ([H])", "bond_dissociation_enthalpy_kj_per_mol": 379}
{"bond": "N-H", "radicals_formed": "CSc1cn[nH]c1[N]N + hydrogen atom ([H])", "bond_dissociation_enthalpy_kj_per_mol": 308}
{"bond": "N-H", "radicals_formed": "CSc1cn[nH]c1N[NH] + hydrogen atom ([H])", "bond_dissociation_enthalpy_kj_per_mol": 337}

### CSc1cn[nH]n1

{"bond": "C-S", "radicals_formed": "methyl radical ([CH3]) + [S]c1cn[nH]n1", "bond_dissociation_enthalpy_kj_per_mol": 288}
{"bond": "C-S", "radicals_formed": "C[S] + [c]1cn[nH]n1", "bond_dissociation_enthalpy_kj_per_mol": 389}
{"bond": "C-H", "radicals_formed": "[CH2]Sc1cn[nH]n1 + hydrogen atom ([H])", "bond_dissociation_enthalpy_kj_per_mol": 398}
{"bond": "C-H", "radicals_formed": "CSc1[c]n[nH]n1 + hydrogen atom ([H])", "bond_dissociation_enthalpy_kj_per_mol": 504}
{"bond": "N-H", "radicals_formed": "CSC1=N[N]N=C1 + hydrogen atom ([H])", "bond_dissociation_enthalpy_kj_per_mol": 409}

### CSc1cnc(Br)c(Oc2[nH]ccc2B(O)O)c1C(F)(F)F

{"bond": "C-S", "radicals_formed": "methyl radical ([CH3]) + OB(O)c1cc[nH]c1Oc1c(Br)ncc([S])c1C(F)(F)F", "bond_dissociation_enthalpy_kj_per_mol": 285}
{"bond": "C-S", "radicals_formed": "C[S] + OB(O)c1cc[nH]c1Oc1c(C(F)(F)F)[c]cnc1Br", "bond_dissociation_enthalpy_kj_per_mol": 345}
{"bond": "C-Br", "radicals_formed": "CSc1cn[c]c(Oc2[nH]ccc2B(O)O)c1C(F)(F)F + bromine atom ([Br])", "bond_dissociation_enthalpy_kj_per_mol": 312}
{"bond": "C-O", "radicals_formed": "CSc1cnc(Br)[c]c1C(F)(F)F + [O]c1[nH]ccc1B(O)O", "bond_dissociation_enthalpy_kj_per_mol": 256}
{"bond": "C-O", "radicals_formed": "CSc1cnc(Br)c([O])c1C(F)(F)F + OB(O)c1[c][nH]cc1", "bond_dissociation_enthalpy_kj_per_mol": 364}
{"bond": "C-B", "radicals_formed": "CSc1cnc(Br)c(Oc2[c]cc[nH]2)c1C(F)(F)F + O[B]O", "bond_dissociation_enthalpy_kj_per_mol": 541}
{"bond": "B-O", "radicals_formed": "CSc1cnc(Br)c(Oc2[nH]ccc2[B]O)c1C(F)(F)F + hydroxyl radical ([OH])", "bond_dissociation_enthalpy_kj_per_mol": 623}
{"bond": "C-C", "radicals_formed": "CSc1[c]c(Oc2[nH]ccc2B(O)O)c(Br)nc1 + F[C](F)F", "bond_dissociation_enthalpy_kj_per_mol": 429}
{"bond": "C-F", "radicals_formed": "CSc1cnc(Br)c(Oc2[nH]ccc2B(O)O)c1[C](F)F + fluorine atom ([F])", "bond_dissociation_enthalpy_kj_per_mol": 486}
{"bond": "C-H", "radicals_formed": "[CH2]Sc1cnc(Br)c(Oc2[nH]ccc2B(O)O)c1C(F)(F)F + hydrogen atom ([H])", "bond_dissociation_enthalpy_kj_per_mol": 391}
{"bond": "C-H", "radicals_formed": "CSc1[c]nc(Br)c(Oc2[nH]ccc2B(O)O)c1C(F)(F)F + hydrogen atom ([H])", "bond_dissociation_enthalpy_kj_per_mol": 441}
{"bond": "N-H", "radicals_formed": "CSc1cnc(Br)c(OC2=C(B(O)O)C=C[N]2)c1C(F)(F)F + hydrogen atom ([H])", "bond_dissociation_enthalpy_kj_per_mol": 370}
{"bond": "C-H", "radicals_formed": "CSc1cnc(Br)c(Oc2[nH][c]cc2B(O)O)c1C(F)(F)F + hydrogen atom ([H])", "bond_dissociation_enthalpy_kj_per_mol": 502}
{"bond": "C-H", "radicals_formed": "CSc1cnc(Br)c(Oc2[nH]c[c]c2B(O)O)c1C(F)(F)F + hydrogen atom ([H])", "bond_dissociation_enthalpy_kj_per_mol": 494}
{"bond": "O-H", "radicals_formed": "CSc1cnc(Br)c(Oc2[nH]ccc2B([O])O)c1C(F)(F)F + hydrogen atom ([H])", "bond_dissociation_enthalpy_kj_per_mol": 481}

### CSc1cnc(C(C)(C)C)c(C(N)=O)n1

{"bond": "C-S", "radicals_formed": "methyl radical ([CH3]) + CC(C)(C)c1ncc([S])nc1C(N)=O", "bond_dissociation_enthalpy_kj_per_mol": 301}
{"bond": "C-S", "radicals_formed": "C[S] + CC(C)(C)c1nc[c]nc1C(N)=O", "bond_dissociation_enthalpy_kj_per_mol": 354}
{"bond": "C-C", "radicals_formed": "CSc1cn[c]c(C(N)=O)n1 + tert-butyl radical (C[C](C)C)", "bond_dissociation_enthalpy_kj_per_mol": 388}
{"bond": "C-C", "radicals_formed": "CSc1cnc([C](C)C)c(C(N)=O)n1 + methyl radical ([CH3])", "bond_dissociation_enthalpy_kj_per_mol": 304}
{"bond": "C-C", "radicals_formed": "CSc1cnc(C(C)(C)C)[c]n1 + N[C]=O", "bond_dissociation_enthalpy_kj_per_mol": 377}
{"bond": "C-N", "radicals_formed": "CSc1cnc(C(C)(C)C)c([C]=O)n1 + amino radical ([NH2])", "bond_dissociation_enthalpy_kj_per_mol": 418}
{"bond": "C-H", "radicals_formed": "[CH2]Sc1cnc(C(C)(C)C)c(C(N)=O)n1 + hydrogen atom ([H])", "bond_dissociation_enthalpy_kj_per_mol": 396}
{"bond": "C-H", "radicals_formed": "CSc1[c]nc(C(C)(C)C)c(C(N)=O)n1 + hydrogen atom ([H])", "bond_dissociation_enthalpy_kj_per_mol": 444}
{"bond": "C-H", "radicals_formed": "[CH2]C(C)(C)c1ncc(SC)nc1C(N)=O + hydrogen atom ([H])", "bond_dissociation_enthalpy_kj_per_mol": 426}
{"bond": "N-H", "radicals_formed": "CSc1cnc(C(C)(C)C)c(C([NH])=O)n1 + hydrogen atom ([H])", "bond_dissociation_enthalpy_kj_per_mol": 478}

### CSc1cnc(C(C)S(=O)(=O)c2cc[nH]n2)cc1S(N)(=O)=O

{"bond": "C-S", "radicals_formed": "methyl radical ([CH3]) + CC(c1cc(S(N)(=O)=O)c([S])cn1)S(=O)(=O)c1cc[nH]n1", "bond_dissociation_enthalpy_kj_per_mol": 289}
{"bond": "C-S", "radicals_formed": "C[S] + CC(c1cc(S(N)(=O)=O)[c]cn1)S(=O)(=O)c1cc[nH]n1", "bond_dissociation_enthalpy_kj_per_mol": 374}
{"bond": "C-C", "radicals_formed": "CSc1cn[c]cc1S(N)(=O)=O + C[CH]S(=O)(=O)c1cc[nH]n1", "bond_dissociation_enthalpy_kj_per_mol": 425}
{"bond": "C-C", "radicals_formed": "CSc1cnc([CH]S(=O)(=O)c2cc[nH]n2)cc1S(N)(=O)=O + methyl radical ([CH3])", "bond_dissociation_enthalpy_kj_per_mol": 362}
{"bond": "C-S", "radicals_formed": "C[CH]c1cc(S(N)(=O)=O)c(SC)cn1 + O=[S](=O)c1cc[nH]n1", "bond_dissociation_enthalpy_kj_per_mol": 255}
{"bond": "C-S", "radicals_formed": "CSc1cnc(C(C)[S](=O)=O)cc1S(N)(=O)=O + [c]1cc[nH]n1", "bond_dissociation_enthalpy_kj_per_mol": 360}
{"bond": "C-S", "radicals_formed": "CSc1[c]cc(C(C)S(=O)(=O)c2cc[nH]n2)nc1 + N[S](=O)=O", "bond_dissociation_enthalpy_kj_per_mol": 346}
{"bond": "N-S", "radicals_formed": "CSc1cnc(C(C)S(=O)(=O)c2cc[nH]n2)cc1[S](=O)=O + amino radical ([NH2])", "bond_dissociation_enthalpy_kj_per_mol": 328}
{"bond": "C-H", "radicals_formed": "[CH2]Sc1cnc(C(C)S(=O)(=O)c2cc[nH]n2)cc1S(N)(=O)=O + hydrogen atom ([H])", "bond_dissociation_enthalpy_kj_per_mol": 408}
{"bond": "C-H", "radicals_formed": "CSc1[c]nc(C(C)S(=O)(=O)c2cc[nH]n2)cc1S(N)(=O)=O + hydrogen atom ([H])", "bond_dissociation_enthalpy_kj_per_mol": 455}
{"bond": "C-H", "radicals_formed": "CSc1cnc([C](C)S(=O)(=O)c2cc[nH]n2)cc1S(N)(=O)=O + hydrogen atom ([H])", "bond_dissociation_enthalpy_kj_per_mol": 393}
{"bond": "C-H", "radicals_formed": "[CH2]C(c1cc(S(N)(=O)=O)c(SC)cn1)S(=O)(=O)c1cc[nH]n1 + hydrogen atom ([H])", "bond_dissociation_enthalpy_kj_per_mol": 426}
{"bond": "C-H", "radicals_formed": "CSc1cnc(C(C)S(=O)(=O)c2[c]c[nH]n2)cc1S(N)(=O)=O + hydrogen atom ([H])", "bond_dissociation_enthalpy_kj_per_mol": 514}
{"bond": "C-H", "radicals_formed": "CSc1cnc(C(C)S(=O)(=O)c2c[c][nH]n2)cc1S(N)(=O)=O + hydrogen atom ([H])", "bond_dissociation_enthalpy_kj_per_mol": 505}
{"bond": "N-H", "radicals_formed": "CSc1cnc(C(C)S(=O)(=O)C2=N[N]C=C2)cc1S(N)(=O)=O + hydrogen atom ([H])", "bond_dissociation_enthalpy_kj_per_mol": 475}
{"bond": "C-H", "radicals_formed": "CSc1cnc(C(C)S(=O)(=O)c2cc[nH]n2)[c]c1S(N)(=O)=O + hydrogen atom ([H])", "bond_dissociation_enthalpy_kj_per_mol": 476}
{"bond": "N-H", "radicals_formed": "CSc1cnc(C(C)S(=O)(=O)c2cc[nH]n2)cc1S([NH])(=O)=O + hydrogen atom ([H])", "bond_dissociation_enthalpy_kj_per_mol": 442}

### CSc1cnc(NC(=O)c2nnncc2CN)[nH]1

{"bond": "C-S", "radicals_formed": "methyl radical ([CH3]) + NCc1cnnnc1C(=O)Nc1ncc([S])[nH]1", "bond_dissociation_enthalpy_kj_per_mol": 244}
{"bond": "C-S", "radicals_formed": "C[S] + NCc1cnnnc1C(=O)Nc1nc[c][nH]1", "bond_dissociation_enthalpy_kj_per_mol": 397}
{"bond": "C-N", "radicals_formed": "CSc1cn[c][nH]1 + [NH]C(=O)c1nnncc1CN", "bond_dissociation_enthalpy_kj_per_mol": 531}
{"bond": "C-N", "radicals_formed": "CSc1cnc([NH])[nH]1 + NCc1cnnnc1[C]=O", "bond_dissociation_enthalpy_kj_per_mol": 367}
{"bond": "C-C", "radicals_formed": "CSc1cnc(N[C]=O)[nH]1 + NCc1[c]nnnc1", "bond_dissociation_enthalpy_kj_per_mol": 419}
{"bond": "C-C", "radicals_formed": "CSc1cnc(NC(=O)c2[c]cnnn2)[nH]1 + [CH2]N", "bond_dissociation_enthalpy_kj_per_mol": 411}
{"bond": "C-N", "radicals_formed": "[CH2]c1cnnnc1C(=O)Nc1ncc(SC)[nH]1 + amino radical ([NH2])", "bond_dissociation_enthalpy_kj_per_mol": 310}
{"bond": "C-H", "radicals_formed": "[CH2]Sc1cnc(NC(=O)c2nnncc2CN)[nH]1 + hydrogen atom ([H])", "bond_dissociation_enthalpy_kj_per_mol": 399}
{"bond": "C-H", "radicals_formed": "CSc1[c]nc(NC(=O)c2nnncc2CN)[nH]1 + hydrogen atom ([H])", "bond_dissociation_enthalpy_kj_per_mol": 496}
{"bond": "N-H", "radicals_formed": "CSc1cnc([N]C(=O)c2nnncc2CN)[nH]1 + hydrogen atom ([H])", "bond_dissociation_enthalpy_kj_per_mol": 401}
{"bond": "C-H", "radicals_formed": "CSc1cnc(NC(=O)c2nnn[c]c2CN)[nH]1 + hydrogen atom ([H])", "bond_dissociation_enthalpy_kj_per_mol": 453}
{"bond": "C-H", "radicals_formed": "CSc1cnc(NC(=O)c2nnncc2[CH]N)[nH]1 + hydrogen atom ([H])", "bond_dissociation_enthalpy_kj_per_mol": 315}
{"bond": "N-H", "radicals_formed": "CSc1cnc(NC(=O)c2nnncc2C[NH])[nH]1 + hydrogen atom ([H])", "bond_dissociation_enthalpy_kj_per_mol": 425}
{"bond": "N-H", "radicals_formed": "CSC1=CN=C(NC(=O)c2nnncc2CN)[N]1 + hydrogen atom ([H])", "bond_dissociation_enthalpy_kj_per_mol": 370}

### CSc1cncc(OC(F)(F)F)c1OC(F)(F)F

{"bond": "C-S", "radicals_formed": "methyl radical ([CH3]) + FC(F)(F)Oc1cncc([S])c1OC(F)(F)F", "bond_dissociation_enthalpy_kj_per_mol": 289}
{"bond": "C-S", "radicals_formed": "C[S] + FC(F)(F)Oc1[c]cncc1OC(F)(F)F", "bond_dissociation_enthalpy_kj_per_mol": 356}
{"bond": "C-O", "radicals_formed": "CSc1cnc[c]c1OC(F)(F)F + [O]C(F)(F)F", "bond_dissociation_enthalpy_kj_per_mol": 441}
{"bond": "C-O", "radicals_formed": "CSc1cncc([O])c1OC(F)(F)F + F[C](F)F", "bond_dissociation_enthalpy_kj_per_mol": 337}
{"bond": "C-F", "radicals_formed": "CSc1cncc(O[C](F)F)c1OC(F)(F)F + fluorine atom ([F])", "bond_dissociation_enthalpy_kj_per_mol": 534}
{"bond": "C-O", "radicals_formed": "CSc1[c]c(OC(F)(F)F)cnc1 + [O]C(F)(F)F", "bond_dissociation_enthalpy_kj_per_mol": 439}
{"bond": "C-O", "radicals_formed": "CSc1cncc(OC(F)(F)F)c1[O] + F[C](F)F", "bond_dissociation_enthalpy_kj_per_mol": 322}
{"bond": "C-F", "radicals_formed": "CSc1cncc(OC(F)(F)F)c1O[C](F)F + fluorine atom ([F])", "bond_dissociation_enthalpy_kj_per_mol": 528}
{"bond": "C-H", "radicals_formed": "[CH2]Sc1cncc(OC(F)(F)F)c1OC(F)(F)F + hydrogen atom ([H])", "bond_dissociation_enthalpy_kj_per_mol": 397}
{"bond": "C-H", "radicals_formed": "CSc1[c]ncc(OC(F)(F)F)c1OC(F)(F)F + hydrogen atom ([H])", "bond_dissociation_enthalpy_kj_per_mol": 445}
{"bond": "C-H", "radicals_formed": "CSc1cn[c]c(OC(F)(F)F)c1OC(F)(F)F + hydrogen atom ([H])", "bond_dissociation_enthalpy_kj_per_mol": 454}

### CSc1cnccc1NC(=O)c1ccc2ccccc2c1

{"bond": "C-S", "radicals_formed": "methyl radical ([CH3]) + O=C(Nc1ccncc1[S])c1ccc2ccccc2c1", "bond_dissociation_enthalpy_kj_per_mol": 270}
{"bond": "C-S", "radicals_formed": "C[S] + O=C(Nc1[c]cncc1)c1ccc2ccccc2c1", "bond_dissociation_enthalpy_kj_per_mol": 375}
{"bond": "C-N", "radicals_formed": "CSc1[c]ccnc1 + [NH]C(=O)c1ccc2ccccc2c1", "bond_dissociation_enthalpy_kj_per_mol": 467}
{"bond": "C-N", "radicals_formed": "CSc1cnccc1[NH] + O=[C]c1ccc2ccccc2c1", "bond_dissociation_enthalpy_kj_per_mol": 364}
{"bond": "C-C", "radicals_formed": "CSc1cnccc1N[C]=O + [c]1ccc2ccccc2c1", "bond_dissociation_enthalpy_kj_per_mol": 430}
{"bond": "C-H", "radicals_formed": "[CH2]Sc1cnccc1NC(=O)c1ccc2ccccc2c1 + hydrogen atom ([H])", "bond_dissociation_enthalpy_kj_per_mol": 398}
{"bond": "C-H", "radicals_formed": "CSc1[c]nccc1NC(=O)c1ccc2ccccc2c1 + hydrogen atom ([H])", "bond_dissociation_enthalpy_kj_per_mol": 451}
{"bond": "C-H", "radicals_formed": "CSc1cn[c]cc1NC(=O)c1ccc2ccccc2c1 + hydrogen atom ([H])", "bond_dissociation_enthalpy_kj_per_mol": 451}
{"bond": "C-H", "radicals_formed": "CSc1cnc[c]c1NC(=O)c1ccc2ccccc2c1 + hydrogen atom ([H])", "bond_dissociation_enthalpy_kj_per_mol": 476}
{"bond": "N-H", "radicals_formed": "CSc1cnccc1[N]C(=O)c1ccc2ccccc2c1 + hydrogen atom ([H])", "bond_dissociation_enthalpy_kj_per_mol": 412}
{"bond": "C-H", "radicals_formed": "CSc1cnccc1NC(=O)c1[c]cc2ccccc2c1 + hydrogen atom ([H])", "bond_dissociation_enthalpy_kj_per_mol": 465}
{"bond": "C-H", "radicals_formed": "CSc1cnccc1NC(=O)c1c[c]c2ccccc2c1 + hydrogen atom ([H])", "bond_dissociation_enthalpy_kj_per_mol": 474}
{"bond": "C-H", "radicals_formed": "CSc1cnccc1NC(=O)c1ccc2[c]cccc2c1 + hydrogen atom ([H])", "bond_dissociation_enthalpy_kj_per_mol": 474}
{"bond": "C-H", "radicals_formed": "CSc1cnccc1NC(=O)c1ccc2c[c]ccc2c1 + hydrogen atom ([H])", "bond_dissociation_enthalpy_kj_per_mol": 472}
{"bond": "C-H", "radicals_formed": "CSc1cnccc1NC(=O)c1ccc2cc[c]cc2c1 + hydrogen atom ([H])", "bond_dissociation_enthalpy_kj_per_mol": 473}
{"bond": "C-H", "radicals_formed": "CSc1cnccc1NC(=O)c1ccc2ccc[c]c2c1 + hydrogen atom ([H])", "bond_dissociation_enthalpy_kj_per_mol": 474}
{"bond": "C-H", "radicals_formed": "CSc1cnccc1NC(=O)c1[c]c2ccccc2cc1 + hydrogen atom ([H])", "bond_dissociation_enthalpy_kj_per_mol": 465}